Heats of reaction (computed, gas phase, 298.15 K, from a machine-learned potential, ±0.03 eV)

| reaction | ΔH (eV) | Gibbs energy of reaction (eV) |
| --- | --- | --- |
| Sc1ccc(S)s1 + ClCl = Sc1cc(Cl)c(S)s1 + Cl | -1.177 | -1.172 |
| Sc1ccc(S)s1 + O[N+](=O)[O-] = O=[N+]([O-])c1cc(S)sc1S + O | -1.221 | -1.130 |
| C#Cc1cc(N)n[nH]1 + [H][H] = C=Cc1cc(N)n[nH]1 | -1.821 | -1.449 |
| C#Cc1cc(N)n[nH]1 + O[N+](=O)[O-] = C#Cc1[nH]nc(N)c1[N+](=O)[O-] + O | -1.274 | -1.199 |